# Calculated bonds broken and formed (isolated molecules, 298.15 K, bond dissociation enthalpies in kJ/mol, ±2 kJ/mol)

Cc1cncc(N)c1 + hydrogen sulfide (S) -> methanethiol (CS) + 3-aminopyridine (Nc1cccnc1): ΔH 30 kJ/mol
  broken: C-C in Cc1cncc(N)c1 433, S-H in hydrogen sulfide (S) 380
  formed: C-S in methanethiol (CS) 311, C-H in 3-aminopyridine (Nc1cccnc1) 472

Cc1cncc(S)c1 + chlorine (ClCl) -> hydrogen chloride (Cl) + Sc1cncc(CCl)c1: ΔH -110 kJ/mol
  broken: H-C in Cc1cncc(S)c1 377, Cl-Cl in chlorine (ClCl) 242
  formed: H-Cl in hydrogen chloride (Cl) 431, C-Cl in Sc1cncc(CCl)c1 298

Fc1cncc(Br)c1 + water (O) -> Oc1cncc(Br)c1 + hydrogen fluoride (F): ΔH -17 kJ/mol
  broken: C-F in Fc1cncc(Br)c1 522, O-H in water (O) 496
  formed: C-O in Oc1cncc(Br)c1 465, F-H in hydrogen fluoride (F) 570

Fc1cncc(Cl)c1 + bromine (BrBr) -> Fc1cc(Cl)cnc1Br + hydrogen bromide (Br): ΔH -38 kJ/mol
  broken: C-H in Fc1cncc(Cl)c1 456, Br-Br in bromine (BrBr) 192
  formed: C-Br in Fc1cc(Cl)cnc1Br 321, H-Br in hydrogen bromide (Br) 365